**Isomers, calculated (gas phase, 298.15 K)**

C6H8F2OS (±0.009 eV)

{"isomer": "C=C[C@@H](S)O/C=C/C(F)F", "delta_h_relative_to_the_lowest_isomer_listed_ev": 0.000}
{"isomer": "C=C[C@@H](S)O/C=C\\C(F)F", "delta_h_relative_to_the_lowest_isomer_listed_ev": 0.001}

C11H18S (±0.01 eV)

{"isomer": "C1C[C@@H]2CCC[C@@]23CCS[C@H]3C1", "delta_h_relative_to_the_lowest_isomer_listed_ev": 0.000}
{"isomer": "C1C[C@@H]2CCC[C@]23CCS[C@@H]3C1", "delta_h_relative_to_the_lowest_isomer_listed_ev": 0.101}
{"isomer": "C1C[C@@H]2CCC[C@@]23CCS[C@@H]3C1", "delta_h_relative_to_the_lowest_isomer_listed_ev": 0.112}
{"isomer": "C1C[C@@H]2CCC[C@]23CCS[C@H]3C1", "delta_h_relative_to_the_lowest_isomer_listed_ev": 1.014}

C8H11FO (±0.02 eV)

{"isomer": "C=C(C)[C@@H](C=O)/C=C/CF", "delta_h_relative_to_the_lowest_isomer_listed_ev": 0.000}
{"isomer": "C=CC[C@@H](C=O)/C=C/CF", "delta_h_relative_to_the_lowest_isomer_listed_ev": 0.117}
{"isomer": "O=C[C@@H](/C=C\\F)C1CCC1", "delta_h_relative_to_the_lowest_isomer_listed_ev": 0.234}
{"isomer": "C=C/C=C/O[C@@H](C=C)CF", "delta_h_relative_to_the_lowest_isomer_listed_ev": 0.639}
{"isomer": "C=CC[C@@H](C=C)O/C=C\\F", "delta_h_relative_to_the_lowest_isomer_listed_ev": 0.950}
{"isomer": "C=C[C@@H](O/C=C\\F)C1CC1", "delta_h_relative_to_the_lowest_isomer_listed_ev": 1.233}